## Vibrations, calculated (gas phase, harmonic)

### C#Cc1cnc(S[C@@H]2CCC[C@H]3C[C@@H]4CCCS[C@@]432)cn1, C17H20N2S2

Vibrational wavenumbers, cm⁻¹: 21, 36, 49, 70, 91, 98, 133, 148, 161, 192, 195, 217, 220, 243, 282, 318, 349, 365, 392, 404, 411, 424, 427, 460, 466, 528, 543, 552, 572, 614, 622, 634, 654, 667, 672, 698, 759, 773, 782, 833, 839, 843, 889, 891, 910, 925, 943, 948, 954, 977, 981, 993, 1011, 1035, 1039, 1061, 1085, 1098, 1110, 1132, 1134, 1147, 1155, 1188, 1204, 1209, 1228, 1236, 1250, 1260, 1260, 1273, 1282, 1296, 1309, 1312, 1320, 1332, 1346, 1348, 1369, 1373, 1374, 1381, 1403, 1409, 1477, 1481, 1487, 1489, 1489, 1495, 1503, 1504, 1542, 1600, 2170, 3019, 3025, 3031, 3033, 3040, 3046, 3059, 3065, 3067, 3070, 3075, 3079, 3084, 3092, 3095, 3118, 3125, 3172, 3192, 3462
Zero-point energy: 887 kJ/mol
Entropy at 298.15 K (vibrations below 60 cm^-1 counted as 60): 588.6 J/(mol K)
Rotational constants (GHz): 0.514, 0.152, 0.137

### C#Cc1cncc(/C=C/[C@@H]2CC[C@H](CCO)C2)n1, C15H18N2O

Vibrational wavenumbers, cm⁻¹: 16, 28, 29, 61, 81, 83, 103, 124, 132, 150, 177, 222, 240, 269, 310, 329, 351, 356, 407, 448, 484, 491, 494, 552, 573, 632, 642, 656, 663, 670, 749, 767, 781, 788, 855, 883, 892, 912, 955, 959, 969, 976, 1003, 1011, 1025, 1031, 1050, 1069, 1097, 1099, 1133, 1141, 1164, 1180, 1187, 1206, 1226, 1244, 1263, 1271, 1278, 1286, 1298, 1317, 1325, 1328, 1338, 1341, 1361, 1391, 1397, 1401, 1433, 1438, 1461, 1490, 1491, 1494, 1517, 1524, 1571, 1605, 1705, 2172, 3000, 3004, 3009, 3015, 3032, 3042, 3058, 3062, 3090, 3096, 3106, 3112, 3146, 3156, 3175, 3196, 3462, 3842
Zero-point energy: 791 kJ/mol
Entropy at 298.15 K (vibrations below 60 cm^-1 counted as 60): 573.3 J/(mol K)
Rotational constants (GHz): 0.807, 0.132, 0.128

### C#Cc1cncc(NC(=O)c2nnsn2)n1, C8H4N6OS

Vibrational wavenumbers, cm⁻¹: 32, 44, 68, 71, 134, 134, 178, 213, 252, 284, 330, 358, 476, 488, 496, 546, 554, 618, 639, 639, 652, 668, 672, 693, 718, 766, 803, 816, 878, 893, 910, 964, 969, 1021, 1038, 1182, 1185, 1218, 1224, 1267, 1318, 1325, 1425, 1456, 1488, 1574, 1590, 1613, 1777, 2174, 3202, 3248, 3462, 3566
Zero-point energy: 325 kJ/mol
Entropy at 298.15 K (vibrations below 60 cm^-1 counted as 60): 486.1 J/(mol K)
Rotational constants (GHz): 1.332, 0.207, 0.180

### C#Cc1cncc2cc(C(C)=O)cc(/C=N/O)c12, C14H10N2O2

Vibrational wavenumbers, cm⁻¹: 35, 44, 65, 86, 112, 133, 175, 179, 187, 202, 228, 287, 312, 319, 356, 384, 398, 424, 476, 477, 516, 525, 534, 572, 601, 609, 626, 633, 664, 666, 682, 733, 808, 842, 907, 922, 930, 947, 961, 979, 992, 994, 1042, 1047, 1078, 1132, 1156, 1224, 1259, 1270, 1287, 1301, 1362, 1383, 1402, 1411, 1422, 1450, 1458, 1477, 1487, 1530, 1607, 1618, 1649, 1675, 1751, 2160, 3046, 3116, 3158, 3168, 3175, 3193, 3195, 3210, 3457, 3840
Zero-point energy: 543 kJ/mol
Entropy at 298.15 K (vibrations below 60 cm^-1 counted as 60): 529.8 J/(mol K)
Rotational constants (GHz): 0.523, 0.357, 0.213